Isomers (calculated, gas phase, 298.15 K):

C16H26N2O2 (±0.9 kcal/mol)

isomer	relative enthalpy (kcal/mol)
CCO[C@H]1CC[C@]2(C#C[C@H]3CCCNC3)CN[C@@H]2OC1	92.5
O=C(NC1CC1)[C@H]1CCC[C@@]2(CO[C@H]3CCNC3)C[C@@H]12	60.9
CC(=O)C[C@H]1OC[C@H](/C=N\[C@H]2CCCCN2)[C@H]2C[C@@]12C	55.8
CCO[C@]1([C@H](C)c2ncc(OC)[nH]2)C[C@@H]2CCCC[C@@H]21	45.9
COc1cc(C[C@H]2CCO[C@H]3CCCCC[C@H]3C2)n[nH]1	44.9
C(=N\[C@H]1CC[C@@H]2OCCC[C@H]2C1)/[C@H]1C[C@H]2NCO[C@H]2C1	34.5
CC(C)(C)[C@H]1CC[C@H](C(N)=O)[C@@H](CNc2ccco2)C1	9.5
CC[C@H]1CCC[C@@H](C(=O)Oc2[nH]cnc2C(C)(C)C)C1	0.0

C3H9ClNP (±0.3 kcal/mol)

isomer	relative enthalpy (kcal/mol)
CN(C)[P@H]CCl	3.7
NCC[P@H]CCl	0.0

C7H6F3N3O3 (±0.3 kcal/mol)

isomer	relative enthalpy (kcal/mol)
O=C(Oc1cnn[nH]1)[C@H]1C[C@H]1OC(F)(F)F	1.6
O=C(Oc1cnn[nH]1)[C@H]1C[C@@H]1OC(F)(F)F	0.0

C6H7ClO4 (±0.2 kcal/mol)

isomer	relative enthalpy (kcal/mol)
COC(=O)COC(=O)/C=C\Cl	2.9
COC(=O)COC(=O)/C=C/Cl	0.0

C5H9N3Si (±0.4 kcal/mol)

isomer	relative enthalpy (kcal/mol)
NCc1ccnc([SiH3])n1	1.0
NCc1nccc([SiH3])n1	0.0

C10H16NOP (±0.6 kcal/mol)

isomer	relative enthalpy (kcal/mol)
C=C[C@H](OC/C=C/CC#N)P(C)C	42.9
CN(/C=C/c1ccco1)CP(C)C	30.3
CC(=O)N/C=C/C=C/C=C/P(C)C	14.3
CC(=O)N[C@@H]1C=C[C@@H](P(C)C)C=C1	4.0
CP(C)C[C@H](CO)c1ccncc1	2.7
CP(C)C[C@H](N)Oc1ccccc1	0.0

C5H11NO2 (±0.4 kcal/mol)

isomer	relative enthalpy (kcal/mol)
COC/C=N/COC	33.7
COC[C@H]1N[C@@H]1CO	32.5
CO[C@H](C=O)CCN	14.8
COC[C@H](C=O)CN	14.4
NCC[C@H](O)CC=O	0.0

C10H19NO3 (±0.6 kcal/mol)

isomer	relative enthalpy (kcal/mol)
CC(C)(C)[C@H]1CCC[C@@H](O[N+](=O)[O-])C1	102.3
COC(=O)[C@H]1CC[C@H](CN)[C@H](OC)C1	29.6
CN(C)[C@H]1CC[C@H](C(=O)O)[C@@H](CO)C1	22.0
COC(=O)[C@H]1CC[C@H](CO)[C@H](CN)C1	20.5
CC(=O)N[C@H](O)CC(=O)CC(C)(C)C	5.6
CC(=O)NC[C@H](OC(C)=O)C(C)(C)C	0.0